# Geometry and vibrations, calculated (gas phase, Å, at the energy minimum)

## OCc1ccc(F)o1, C5H5FO2

Frequencies (harmonic, cm-1): 72, 127, 235, 294, 313, 427, 475, 613, 638, 678, 757, 785, 848, 946, 978, 1014, 1033, 1055, 1190, 1242, 1267, 1302, 1375, 1413, 1424, 1499, 1639, 1686, 3031, 3128, 3265, 3291, 3839
Zero-point energy: 250 kJ/mol
Entropy at 298.15 K (vibrations below 60 cm^-1 counted as 60): 352.0 J/(mol K)
Rotational constants (GHz): 4.670, 1.385, 1.131

13
OCc1ccc(F)o1 C5H5FO2
O -0.7701 -0.0586 2.4482
C -1.2696 -0.3607 1.1537
C -0.3137 -0.0424 0.0680
C -0.2615 0.8893 -0.9120
C 0.9617 0.6767 -1.6391
C 1.5355 -0.3701 -1.0147
F 2.6599 -1.0102 -1.2282
O 0.8126 -0.8404 0.0089
H 0.0219 -0.5820 2.5881
H -1.5651 -1.4114 1.0927
H -2.1582 0.2502 1.0167
H -1.0021 1.6463 -1.0981
H 1.3486 1.2133 -2.4842

## CC(C)(C)[C@H]1CCN[C@@H]2C[C@H](C(=O)Nc3ccnnn3)CC[C@H]21, C17H27N5O

Frequencies (harmonic, cm-1): 7, 29, 36, 67, 76, 105, 116, 134, 160, 180, 203, 215, 230, 257, 276, 287, 294, 303, 333, 342, 348, 355, 358, 374, 385, 406, 423, 440, 467, 471, 515, 545, 552, 576, 623, 630, 674, 683, 723, 739, 787, 798, 802, 821, 852, 869, 881, 881, 904, 910, 924, 943, 948, 956, 961, 989, 999, 1015, 1025, 1031, 1036, 1050, 1053, 1069, 1076, 1082, 1085, 1118, 1121, 1131, 1150, 1163, 1170, 1174, 1179, 1218, 1231, 1232, 1255, 1267, 1272, 1284, 1294, 1306, 1313, 1329, 1342, 1351, 1356, 1370, 1373, 1379, 1383, 1387, 1398, 1401, 1404, 1408, 1423, 1431, 1436, 1484, 1486, 1490, 1494, 1496, 1500, 1504, 1506, 1509, 1519, 1525, 1531, 1536, 1596, 1615, 1768, 2963, 2970, 2982, 2997, 3012, 3024, 3028, 3031, 3032, 3035, 3039, 3043, 3074, 3075, 3088, 3094, 3097, 3100, 3106, 3109, 3121, 3132, 3146, 3203, 3263, 3518, 3606
Zero-point energy: 1149 kJ/mol
Entropy at 298.15 K (vibrations below 60 cm^-1 counted as 60): 621.8 J/(mol K)
Rotational constants (GHz): 0.723, 0.096, 0.090

50
CC(C)(C)[C@H]1CCN[C@@H]2C[C@H](C(=O)Nc3ccnnn3)CC[C@H]21 C17H27N5O
C 0.5276 -3.4278 -3.4361
C 0.2634 -2.7400 -2.0918
C 0.4684 -3.8177 -1.0175
C -1.2132 -2.3324 -2.0704
C 1.3004 -1.5836 -1.8744
C 1.7172 -0.8194 -3.1429
C 0.7008 0.2224 -3.5744
N 0.5329 1.1862 -2.4952
C 0.0554 0.5938 -1.2507
C -0.0244 1.7068 -0.2133
C -0.4130 1.1827 1.1612
C -0.4309 2.2993 2.1818
O 0.3209 3.2507 2.1457
N -1.3478 2.1124 3.1974
C -1.5171 2.8830 4.3316
C -0.8326 4.0550 4.6254
C -1.1851 4.6220 5.8301
N -2.1093 4.1056 6.6500
N -2.7232 2.9934 6.2940
N -2.4419 2.3816 5.1628
C 0.5914 0.1142 1.6107
C 0.6520 -1.0174 0.5925
C 1.0267 -0.5036 -0.7965
H 0.2689 -2.7908 -4.2812
H 1.5751 -3.7188 -3.5329
H -0.0784 -4.3323 -3.5057
H 0.2536 -3.4583 -0.0150
H -0.1924 -4.6639 -1.2132
H 1.4958 -4.1855 -1.0324
H -1.8257 -3.2160 -2.2605
H -1.5173 -1.9277 -1.1066
H -1.4520 -1.5979 -2.8371
H 2.2028 -2.1072 -1.5376
H 2.6447 -0.2875 -2.9175
H 1.9329 -1.4976 -3.9647
H 1.0707 0.7573 -4.4494
H -0.2411 -0.2626 -3.8646
H -0.0975 1.9255 -2.7786
H -0.9463 0.1554 -1.3668
H 0.9486 2.1947 -0.1460
H -0.7392 2.4652 -0.5441
H -1.4084 0.7268 1.1163
H -1.9428 1.2994 3.1706
H -0.0931 4.4699 3.9636
H -0.7227 5.5341 6.1789
H 0.3197 -0.2756 2.5942
H 1.5724 0.5870 1.7066
H 1.3835 -1.7601 0.9156
H -0.3190 -1.5164 0.5723
H 1.9883 0.0155 -0.6844

## CCO[C@H]1NC[C@](NCn2ncnn2)([N+](=O)[O-])C[C@@H]1O, C9H17N7O4

Frequencies (harmonic, cm-1): 34, 38, 55, 60, 70, 91, 109, 122, 143, 156, 188, 189, 231, 254, 266, 272, 304, 331, 343, 365, 388, 396, 448, 459, 520, 540, 551, 578, 636, 685, 699, 720, 726, 771, 784, 800, 821, 852, 872, 898, 898, 931, 937, 980, 1017, 1019, 1031, 1043, 1067, 1086, 1126, 1134, 1146, 1155, 1173, 1189, 1192, 1195, 1220, 1227, 1230, 1252, 1301, 1315, 1315, 1319, 1330, 1358, 1372, 1376, 1382, 1387, 1397, 1407, 1417, 1429, 1440, 1444, 1469, 1483, 1492, 1493, 1497, 1500, 1510, 1537, 1540, 1610, 2978, 3005, 3044, 3049, 3055, 3074, 3074, 3107, 3130, 3131, 3134, 3134, 3169, 3298, 3546, 3552, 3841
Zero-point energy: 792 kJ/mol
Entropy at 298.15 K (vibrations below 60 cm^-1 counted as 60): 588.4 J/(mol K)
Rotational constants (GHz): 0.678, 0.224, 0.200

37
CCO[C@H]1NC[C@](NCn2ncnn2)([N+](=O)[O-])C[C@@H]1O C9H17N7O4
C 0.5889 -1.5224 -4.3754
C -0.2641 -0.5185 -3.6413
O 0.5574 0.1266 -2.6739
C -0.1252 1.0802 -1.9061
N -1.1308 0.4529 -1.0765
C -0.5808 -0.4323 -0.0650
C 0.4981 0.2039 0.8071
N 1.1706 -0.7517 1.6405
C 0.4135 -1.7572 2.3217
N -0.6184 -1.2628 3.2355
N -0.3513 -0.5645 4.3274
C -1.5730 -0.3199 4.7781
N -2.5363 -0.8535 3.9973
N -1.9096 -1.4484 3.0151
N -0.1572 1.2730 1.7371
O -1.3667 1.4287 1.7061
O 0.6082 1.8586 2.4819
C 1.5426 0.9178 -0.0468
C 0.9434 1.8243 -1.1040
O 0.3624 2.9331 -0.4348
H -0.0015 -2.0289 -5.1373
H 1.4317 -1.0313 -4.8578
H 0.9747 -2.2699 -3.6846
H -1.1084 -0.9982 -3.1444
H -0.6632 0.2355 -4.3286
H -0.6477 1.7959 -2.5557
H -1.7079 1.1576 -0.6366
H -0.1060 -1.2802 -0.5629
H -1.4025 -0.8015 0.5432
H 1.8166 -0.2814 2.2611
H 1.1023 -2.3594 2.9067
H -0.1192 -2.3924 1.6208
H -1.7711 0.2432 5.6704
H 2.2126 1.4872 0.5968
H 2.1115 0.1335 -0.5434
H 1.7342 2.1477 -1.7851
H 0.0720 3.5745 -1.0865

## CCO[C@H]1NC[C@@](NCn2ncnn2)([N+](=O)[O-])C[C@@H]1O, C9H17N7O4

Frequencies (harmonic, cm-1): 14, 37, 44, 54, 67, 68, 91, 135, 150, 174, 185, 206, 232, 259, 284, 304, 332, 354, 364, 388, 396, 428, 470, 483, 519, 545, 584, 605, 674, 682, 695, 713, 722, 726, 794, 802, 805, 840, 867, 891, 902, 921, 943, 974, 996, 1019, 1033, 1043, 1052, 1073, 1112, 1120, 1134, 1142, 1156, 1175, 1186, 1209, 1217, 1227, 1247, 1280, 1296, 1314, 1330, 1342, 1354, 1359, 1366, 1377, 1384, 1393, 1397, 1402, 1419, 1424, 1432, 1448, 1478, 1488, 1491, 1494, 1496, 1504, 1509, 1521, 1536, 1601, 3032, 3037, 3044, 3048, 3085, 3088, 3094, 3097, 3119, 3127, 3143, 3145, 3158, 3296, 3546, 3577, 3731
Zero-point energy: 794 kJ/mol
Entropy at 298.15 K (vibrations below 60 cm^-1 counted as 60): 585.7 J/(mol K)
Rotational constants (GHz): 0.417, 0.298, 0.238

37
CCO[C@H]1NC[C@@](NCn2ncnn2)([N+](=O)[O-])C[C@@H]1O C9H17N7O4
C 0.2809 -0.9164 3.7216
C -0.3689 0.4348 3.5164
O -1.1880 0.4675 2.3466
C -0.6198 1.1308 1.2527
N 0.5244 0.3917 0.7438
C 0.1735 -0.8920 0.1691
C -0.9095 -0.7851 -0.9154
N -0.4491 -0.1420 -2.1019
C 0.7395 -0.6309 -2.7501
N 1.9065 0.1479 -2.3507
N 2.0185 1.4502 -2.5571
C 3.2058 1.6922 -2.0184
N 3.7842 0.5854 -1.5069
N 2.9395 -0.3913 -1.7269
N -1.3732 -2.2364 -1.2422
O -1.4047 -2.5702 -2.4181
O -1.6893 -2.9437 -0.3029
C -2.1302 -0.0542 -0.3648
C -1.7362 1.3009 0.2210
O -1.3452 2.2366 -0.7645
H -0.4742 -1.7009 3.7277
H 1.0032 -1.1212 2.9353
H 0.7994 -0.9347 4.6805
H -1.0292 0.6677 4.3516
H 0.3882 1.2190 3.4499
H -0.2597 2.1251 1.5336
H 1.0646 0.9651 0.1095
H 1.0740 -1.3650 -0.2201
H -0.2255 -1.5304 0.9533
H -1.1991 -0.0192 -2.7654
H 0.9877 -1.6640 -2.5165
H 0.6265 -0.5284 -3.8249
H 3.6553 2.6673 -1.9948
H -2.5685 -0.6658 0.4217
H -2.8701 0.0879 -1.1556
H -2.6016 1.7283 0.7246
H -0.7298 1.7935 -1.3616

## O[C@H](/C=C/c1ccc(F)cc1)c1ccc(F)cc1, C15H12F2O

Frequencies (harmonic, cm-1): 14, 17, 25, 68, 97, 107, 198, 203, 214, 263, 313, 328, 352, 373, 408, 419, 421, 424, 460, 483, 517, 547, 572, 597, 643, 647, 723, 726, 758, 806, 827, 831, 837, 849, 857, 875, 894, 957, 960, 976, 983, 992, 1033, 1034, 1067, 1111, 1116, 1128, 1175, 1179, 1204, 1221, 1238, 1263, 1267, 1273, 1317, 1321, 1321, 1333, 1342, 1380, 1413, 1443, 1448, 1552, 1553, 1637, 1646, 1657, 1661, 1701, 3002, 3133, 3159, 3178, 3182, 3197, 3211, 3217, 3217, 3218, 3228, 3839
Zero-point energy: 606 kJ/mol
Entropy at 298.15 K (vibrations below 60 cm^-1 counted as 60): 524.4 J/(mol K)
Rotational constants (GHz): 0.939, 0.143, 0.133

30
O[C@H](/C=C/c1ccc(F)cc1)c1ccc(F)cc1 C15H12F2O
O 2.5159 0.5304 -1.7073
C 1.8040 0.5570 -0.4757
C 0.5757 -0.2977 -0.5590
C 0.3829 -1.3693 0.2181
C -0.7787 -2.2647 0.2053
C -0.7230 -3.4552 0.9338
C -1.7848 -4.3519 0.9413
C -2.9129 -4.0366 0.2099
F -3.9470 -4.8920 0.2066
C -3.0159 -2.8619 -0.5169
C -1.9462 -1.9803 -0.5126
C 1.4500 1.9928 -0.1689
C 0.9824 2.3158 1.1045
C 0.6219 3.6174 1.4239
C 0.7343 4.5884 0.4440
F 0.3893 5.8523 0.7446
C 1.1918 4.3034 -0.8272
C 1.5510 2.9928 -1.1306
H 2.6356 -0.3910 -1.9467
H 2.4406 0.1772 0.3314
H -0.1498 0.0028 -1.3070
H 1.1592 -1.6259 0.9333
H 0.1691 -3.6865 1.5007
H -1.7454 -5.2752 1.4994
H -3.9210 -2.6510 -1.0664
H -2.0276 -1.0567 -1.0676
H 0.8968 1.5407 1.8551
H 0.2631 3.8842 2.4065
H 1.2673 5.0939 -1.5587
H 1.9212 2.7467 -2.1135

## O[C@H](/C=C\c1ccc(F)cc1)c1ccc(F)cc1, C15H12F2O

Frequencies (harmonic, cm-1): 21, 31, 47, 65, 93, 129, 178, 193, 219, 282, 320, 340, 383, 398, 411, 423, 428, 433, 445, 499, 543, 564, 589, 627, 643, 655, 724, 736, 752, 779, 819, 834, 837, 849, 857, 867, 889, 961, 966, 984, 994, 998, 1028, 1034, 1035, 1066, 1112, 1115, 1175, 1181, 1201, 1225, 1238, 1265, 1267, 1280, 1311, 1320, 1321, 1336, 1375, 1382, 1434, 1448, 1463, 1551, 1552, 1633, 1645, 1656, 1658, 1694, 3029, 3147, 3171, 3180, 3183, 3190, 3192, 3215, 3216, 3216, 3217, 3810
Zero-point energy: 608 kJ/mol
Entropy at 298.15 K (vibrations below 60 cm^-1 counted as 60): 520.5 J/(mol K)
Rotational constants (GHz): 1.067, 0.155, 0.150

30
O[C@H](/C=C\c1ccc(F)cc1)c1ccc(F)cc1 C15H12F2O
O 1.8244 0.8762 -1.0299
C 0.6692 0.6951 -0.2049
C -0.5362 0.8628 -1.0830
C -1.2462 -0.1314 -1.6303
C -0.9594 -1.5725 -1.5561
C 0.3438 -2.0781 -1.6160
C 0.5814 -3.4458 -1.5452
C -0.4971 -4.3022 -1.4227
F -0.2723 -5.6248 -1.3546
C -1.8018 -3.8445 -1.3843
C -2.0225 -2.4760 -1.4598
C 0.6464 1.6792 0.9396
C 0.9127 3.0310 0.7163
C 0.8720 3.9445 1.7612
C 0.5572 3.4846 3.0286
F 0.5182 4.3635 4.0433
C 0.2882 2.1545 3.2873
C 0.3380 1.2534 2.2283
H 2.5902 0.9178 -0.4503
H 0.6676 -0.3159 0.2123
H -0.8621 1.8830 -1.2464
H -2.1409 0.1370 -2.1810
H 1.1734 -1.3971 -1.7483
H 1.5816 -3.8496 -1.5976
H -2.6159 -4.5488 -1.3018
H -3.0368 -2.0999 -1.4347
H 1.1618 3.3652 -0.2818
H 1.0782 4.9935 1.6092
H 0.0533 1.8393 4.2928
H 0.1336 0.2061 2.4100